**Calculated reaction enthalpies from bond strengths (gas phase, 298.15 K, bond dissociation enthalpies in kJ/mol, ±2 kJ/mol)**

C#CC1CCCC1CO + ClCl (chlorine) -> Cl (hydrogen chloride) + C#CC1CCCC1C(O)Cl: ΔH -143.5 kJ/mol
  broken: H-C in C#CC1CCCC1CO 394.6, Cl-Cl in ClCl (chlorine) 242.0
  formed: H-Cl in Cl (hydrogen chloride) 431.1, C-Cl in C#CC1CCCC1C(O)Cl 349.0

C=CC1CCCC1C#N + C (methane) -> C=CC1CCCC1C + C#N (hydrogen cyanide): ΔH 38.8 kJ/mol
  broken: C-C in C=CC1CCCC1C#N 493.7, C-H in C (methane) 438.0
  formed: C-C in C=CC1CCCC1C 364.6, C-H in C#N (hydrogen cyanide) 528.3

C=CC1CCCC1O + S (hydrogen sulfide) -> C=CS + OC1CCCC1 (hydroxycyclopentane): ΔH 26.3 kJ/mol
  broken: C-C in C=CC1CCCC1O 412.5, S-H in S (hydrogen sulfide) 380.5
  formed: C-S in C=CS 360.7, C-H in OC1CCCC1 (hydroxycyclopentane) 406.0